## Conformers, computed (gas phase, atoms numbered as in the SMILES, hydrogens last, from a machine-learned potential, ±0.1 kcal/mol)

### O=C1N[C@@H](Oc2ccccc2)[C@H]1c1cccs1

| conformer | shape | relative energy (kcal/mol) |
| --- | --- | --- |
| 1 | N3-C4-O5-C6 -176°; C4-O5-C6-C7 -10°; C4-C12-C13-C14 57° | 0.00 |
| 2 | N3-C4-O5-C6 -175°; C4-O5-C6-C7 169°; C4-C12-C13-C14 -133° | 0.16 |
| 3 | N3-C4-O5-C6 -78°; C4-O5-C6-C7 -177°; C4-C12-C13-C14 97° | 0.65 |

### O=C(c1csnn1)C1CCCCC1

| conformer | shape | relative energy (kcal/mol) |
| --- | --- | --- |
| 1 | O1-C2-C3-C4 -2°; O1-C2-C8-C9 -21°; C2 on C8 equatorial | 0.00 |
| 2 | O1-C2-C3-C4 -2°; O1-C2-C8-C9 118°; C2 on C8 equatorial | 1.61 |
| 3 | O1-C2-C3-C4 -177°; O1-C2-C8-C9 -100°; C2 on C8 equatorial | 4.75 |
| 4 | O1-C2-C3-C4 -2°; O1-C2-C8-C9 -24° | 5.78 |

### FC(F)c1oncc1O[C@@H](Cl)/C=C/OCc1ccccc1

| conformer | shape | relative energy (kcal/mol) |
| --- | --- | --- |
| 1 | F1-C2-C4-O5 60°; C7-C8-O9-C10 -3°; C8-O9-C10-Cl11 70°; O9-C10-C12-C13 125°; C12-C13-O14-C15 0° | 0.00 |
| 2 | F1-C2-C4-O5 127°; C7-C8-O9-C10 12°; C8-O9-C10-Cl11 -69°; O9-C10-C12-C13 32°; C12-C13-O14-C15 7° | 0.70 |
| 3 | F1-C2-C4-O5 138°; C7-C8-O9-C10 -7°; C8-O9-C10-Cl11 73°; O9-C10-C12-C13 124°; C12-C13-O14-C15 2° | 0.86 |
| 4 | F1-C2-C4-O5 105°; C7-C8-O9-C10 -13°; C8-O9-C10-Cl11 74°; O9-C10-C12-C13 0°; C12-C13-O14-C15 -1° | 1.01 |

### NC(=O)[C@@H]1CCC[C@@H]1P(=O)(O)O

| conformer | shape | relative energy (kcal/mol) |
| --- | --- | --- |
| 1 | H13-N1-C2-O3 -166°; N1-C2-C4-C5 -15°; C7-C8-P9-O10 -71°; C8-P9-O11-H23 56°; C8-P9-O12-H24 -123°; hydrogen bond O11-H···O3 1.77 Å | 0.00 |
| 2 | H13-N1-C2-O3 9°; N1-C2-C4-C5 -93°; C7-C8-P9-O10 -166°; C8-P9-O11-H23 119°; C8-P9-O12-H24 -53°; hydrogen bond O12-H···O3 1.80 Å | 0.15 |
| 3 | H13-N1-C2-O3 -7°; N1-C2-C4-C5 -37°; C7-C8-P9-O10 -74°; C8-P9-O11-H23 51°; C8-P9-O12-H24 -125°; hydrogen bond O11-H···O3 1.77 Å | 0.26 |
| 4 | H13-N1-C2-O3 -3°; N1-C2-C4-C5 -37°; C7-C8-P9-O10 34°; C8-P9-O11-H23 45°; C8-P9-O12-H24 157°; hydrogen bond O11-H···O3 1.75 Å | 1.40 |
| 5 | H13-N1-C2-O3 -6°; N1-C2-C4-C5 -18°; C7-C8-P9-O10 39°; C8-P9-O11-H23 46°; C8-P9-O12-H24 152°; hydrogen bond O11-H···O3 1.71 Å | 1.43 |